## Bond dissociation enthalpy by substituent, calculated (gas phase, 298.15 K, machine-learned potential, ±0.5 kcal/mol)

substituent	molecule	product	bond dissociation enthalpy (kcal/mol)
formyl	CC(C)CC(C)C=O	C[C](C=O)CC(C)C + [H]	85.3
phenyl	CC(C)CC(C)c1ccccc1	C[C](CC(C)C)c1ccccc1 + [H]	86.8
acetyl	CC(=O)C(C)CC(C)C	C[C](CC(C)C)C(C)=O + [H]	87.8
carboxy	CC(C)CC(C)C(=O)O	C[C](CC(C)C)C(=O)O + [H]	89.5
methoxycarbonyl	COC(=O)C(C)CC(C)C	COC(=O)[C](C)CC(C)C + [H]	90.1
peroxycarboxy	CC(C)CC(C)C(=O)OO	C[C](CC(C)C)C(=O)OO + [H]	90.4
amino	CC(C)CC(C)N	C[C](N)CC(C)C + [H]	90.8
carbamoyl	CC(C)CC(C)C(N)=O	C[C](CC(C)C)C(N)=O + [H]	91.1
methylthio	CSC(C)CC(C)C	CS[C](C)CC(C)C + [H]	91.8
dimethylamino	CC(C)CC(C)N(C)C	C[C](CC(C)C)N(C)C + [H]	92.1
methylsulfonyl	CC(C)CC(C)S(C)(=O)=O	C[C](CC(C)C)S(C)(=O)=O + [H]	95.7
tert-butyl	CC(C)CC(C)C(C)(C)C	C[C](CC(C)C)C(C)(C)C + [H]	95.7
isopropyl	CC(C)CC(C)C(C)C	C[C](CC(C)C)C(C)C + [H]	96.1
hydroxymethyl	CC(C)CC(C)CO	C[C](CO)CC(C)C + [H]	96.4
ethyl	CCC(C)CC(C)C	CC[C](C)CC(C)C + [H]	96.4
bromo	CC(C)CC(C)Br	C[C](Br)CC(C)C + [H]	97.0
fluoro	CC(C)CC(C)F	C[C](F)CC(C)C + [H]	97.7
trifluoromethyl	CC(C)CC(C)C(F)(F)F	C[C](CC(C)C)C(F)(F)F + [H]	98.4
acetoxy	CC(=O)OC(C)CC(C)C	C[C](CC(C)C)OC(C)=O + [H]	98.9
sulfooxy	CC(C)CC(C)OS(=O)(=O)O	C[C](CC(C)C)OS(=O)(=O)O + [H]	99.6

substituent	molecule	product	bond dissociation enthalpy (kcal/mol)
methylthio	CSCNC(=O)c1cccc(CO)c1	CSC[N]C(=O)c1cccc(CO)c1 + [H]	105.6
hydroxymethyl	O=C(NCCO)c1cccc(CO)c1	O=C([N]CCO)c1cccc(CO)c1 + [H]	105.8
fluoro	O=C(NCF)c1cccc(CO)c1	O=C([N]CF)c1cccc(CO)c1 + [H]	105.9
H	CNC(=O)c1cccc(CO)c1	C[N]C(=O)c1cccc(CO)c1 + [H]	105.9
ethyl	CCCNC(=O)c1cccc(CO)c1	CCC[N]C(=O)c1cccc(CO)c1 + [H]	106.1
dimethylamino	CN(C)CNC(=O)c1cccc(CO)c1	CN(C)C[N]C(=O)c1cccc(CO)c1 + [H]	106.3
cyclopropyl	O=C(NCC1CC1)c1cccc(CO)c1	O=C([N]CC1CC1)c1cccc(CO)c1 + [H]	106.4
amino	NCNC(=O)c1cccc(CO)c1	NC[N]C(=O)c1cccc(CO)c1 + [H]	106.8
bromo	O=C(NCBr)c1cccc(CO)c1	O=C([N]CBr)c1cccc(CO)c1 + [H]	107.0
ethynyl	C#CCNC(=O)c1cccc(CO)c1	C#CC[N]C(=O)c1cccc(CO)c1 + [H]	107.1
cyano	N#CCNC(=O)c1cccc(CO)c1	N#CC[N]C(=O)c1cccc(CO)c1 + [H]	107.1
carbamoyl	NC(=O)CNC(=O)c1cccc(CO)c1	NC(=O)C[N]C(=O)c1cccc(CO)c1 + [H]	107.1
methoxy	COCNC(=O)c1cccc(CO)c1	COC[N]C(=O)c1cccc(CO)c1 + [H]	107.7
trifluoromethyl	O=C(NCC(F)(F)F)c1cccc(CO)c1	O=C([N]CC(F)(F)F)c1cccc(CO)c1 + [H]	107.7
chloro	O=C(NCCl)c1cccc(CO)c1	O=C([N]CCl)c1cccc(CO)c1 + [H]	108.3
carboxy	O=C(O)CNC(=O)c1cccc(CO)c1	O=C(O)C[N]C(=O)c1cccc(CO)c1 + [H]	108.7
formyl	O=CCNC(=O)c1cccc(CO)c1	O=CC[N]C(=O)c1cccc(CO)c1 + [H]	108.7
methylsulfonyl	CS(=O)(=O)CNC(=O)c1cccc(CO)c1	CS(=O)(=O)C[N]C(=O)c1cccc(CO)c1 + [H]	108.9
acetoxy	CC(=O)OCNC(=O)c1cccc(CO)c1	CC(=O)OC[N]C(=O)c1cccc(CO)c1 + [H]	109.5
acetamido	CC(=O)NCNC(=O)c1cccc(CO)c1	CC(=O)NC[N]C(=O)c1cccc(CO)c1 + [H]	109.7